Conformers (calculated, isolated molecules, atoms numbered as in the SMILES, hydrogens last, ±0.4 kJ/mol):

**O=C(O)[C@H](CO)Cc1ccc(C(F)(F)F)cc1**

conformer,shape,relative energy (kJ/mol)
1,O1-C2-O3-H18 1°; O1-C2-C4-C5 20°; C2-C4-C5-O6 -67°; C4-C5-O6-H22 65°; C2-C4-C7-C8 -176°; hydrogen bond O6-H···O1 2.15 Å,0.00
2,O1-C2-O3-H18 0°; O1-C2-C4-C5 6°; C2-C4-C5-O6 60°; C4-C5-O6-H22 -70°; C2-C4-C7-C8 -174°; hydrogen bond O6-H···O1 2.19 Å,5.78
3,O1-C2-O3-H18 0°; O1-C2-C4-C5 -144°; C2-C4-C5-O6 -74°; C4-C5-O6-H22 63°; C2-C4-C7-C8 -171°,8.53
4,O1-C2-O3-H18 0°; O1-C2-C4-C5 169°; C2-C4-C5-O6 69°; C4-C5-O6-H22 -70°; C2-C4-C7-C8 70°,11.32
5,O1-C2-O3-H18 0°; O1-C2-C4-C5 79°; C2-C4-C5-O6 175°; C4-C5-O6-H22 177°; C2-C4-C7-C8 -66°,11.41

**O=C(O)[C@H](CO)Cc1ccc([N+](=O)[O-])cc1**

conformer,shape,relative energy (kJ/mol)
1,O1-C2-O3-H17 1°; O1-C2-C4-C5 52°; C2-C4-C5-O6 -66°; C4-C5-O6-H21 53°; C2-C4-C7-C8 -59°; hydrogen bond O6-H···O1 2.09 Å,0.00
2,O1-C2-O3-H17 -1°; O1-C2-C4-C5 128°; C2-C4-C5-O6 -64°; C4-C5-O6-H21 171°; C2-C4-C7-C8 -177°,4.99
3,O1-C2-O3-H17 0°; O1-C2-C4-C5 159°; C2-C4-C5-O6 178°; C4-C5-O6-H21 -171°; C2-C4-C7-C8 69°,5.43
4,O1-C2-O3-H17 0°; O1-C2-C4-C5 91°; C2-C4-C5-O6 174°; C4-C5-O6-H21 179°; C2-C4-C7-C8 -70°,5.45
5,O1-C2-O3-H17 0°; O1-C2-C4-C5 -118°; C2-C4-C5-O6 -74°; C4-C5-O6-H21 58°; C2-C4-C7-C8 -57°,8.47

**O=C(O)[C@H](CO)Cc1cccs1**

conformer,shape,relative energy (kJ/mol)
1,O1-C2-O3-H13 1°; O1-C2-C4-C5 18°; C2-C4-C5-O6 -67°; C4-C5-O6-H17 65°; C2-C4-C7-C8 -178°; hydrogen bond O6-H···O1 2.15 Å,0.00
2,O1-C2-O3-H13 1°; O1-C2-C4-C5 18°; C2-C4-C5-O6 -66°; C4-C5-O6-H17 65°; C2-C4-C7-C8 -174°; hydrogen bond O6-H···O1 2.14 Å,3.07